Computed bonds broken and formed (gas phase, 298.15 K, bond dissociation enthalpies in kJ/mol, machine-learned potential, ±2 kJ/mol)

CC(=O)OC1CC(=O)N1 + water, O → acetic acid, CC(=O)O + O=C1CC(O)N1; broken C-O in CC(=O)OC1CC(=O)N1 416, O-H in water, O 496; formed C-O in acetic acid, CC(=O)O 457, O-H in O=C1CC(O)N1 443; ΔH 912 - 900 = 12 kJ/mol

CC(C)(C)C1C(=O)NC1OC(F)(F)F + chloromethane, CCl → methane, C + CC(C)(C)C1(Cl)C(=O)NC1OC(F)(F)F; broken H-C in CC(C)(C)C1C(=O)NC1OC(F)(F)F 414, C-Cl in chloromethane, CCl 350; formed H-C in methane, C 438, C-Cl in CC(C)(C)C1(Cl)C(=O)NC1OC(F)(F)F 328; ΔH 764 - 766 = -2 kJ/mol

CC(C)(C)C1CNC1=O + chlorine, ClCl → hydrogen chloride, Cl + CC(C)(CCl)C1CNC1=O; broken H-C in CC(C)(C)C1CNC1=O 428, Cl-Cl in chlorine, ClCl 242; formed H-Cl in hydrogen chloride, Cl 431, C-Cl in CC(C)(CCl)C1CNC1=O 359; ΔH 670 - 790 = -120 kJ/mol